Bonds broken and formed, calculated (gas phase, 298.15 K, bond dissociation enthalpies in kJ/mol, ±2 kJ/mol):

CC(CCl)CCl + hydrogen fluoride, F → CC(CF)CCl + hydrogen chloride, Cl; broken C-Cl in CC(CCl)CCl 357.6, F-H in hydrogen fluoride, F 570.3; formed C-F in CC(CF)CCl 474.2, Cl-H in hydrogen chloride, Cl 431.1; ΔH 927.9 - 905.3 = 22.6 kJ/mol

CC(CF)CC(C)(C)C + chlorine, ClCl → CC(C)(C)CCl + CC(Cl)CF; broken C-C in CC(CF)CC(C)(C)C 362.5, Cl-Cl in chlorine, ClCl 242.0; formed C-Cl in CC(C)(C)CCl 360.1, C-Cl in CC(Cl)CF 355.1; ΔH 604.5 - 715.2 = -110.7 kJ/mol